## Reaction enthalpies from bond strengths (computed, gas phase, 298.15 K, bond dissociation enthalpies in kcal/mol, from a machine-learned potential, ±0.6 kcal/mol)

CN(CO)C(=O)CS(C)(=O)=O + Br → CN(CBr)C(=O)CS(C)(=O)=O + O; broken C-O in CN(CO)C(=O)CS(C)(=O)=O 94.2, Br-H in Br 87.2; formed C-Br in CN(CBr)C(=O)CS(C)(=O)=O 65.1, O-H in O 118.6; ΔH 181.4 - 183.7 = -2.3 kcal/mol

CC(C)c1ccc(C(C)C)nc1 + OO → CC(C)c1ccc(C(C)O)nc1 + CO; broken C-C in CC(C)c1ccc(C(C)C)nc1 77.1, O-O in OO 50.1; formed C-O in CC(C)c1ccc(C(C)O)nc1 85.5, C-O in CO 91.8; ΔH 127.2 - 177.3 = -50.1 kcal/mol